A distorted molecule, calculated positions (Å) and forces (kcal/mol/Å, ±0.2). Atoms in the order of the SMILES, hydrogens last

COC(=O)[C@H](C#N)CCF:

Energy above the relaxed shape: 46.9 kcal/mol

atom x y z Fx Fy Fz
C1 0.427 -2.611 1.500 -7.1 -6.2 -4.4
O2 0.705 -1.223 1.261 103.2 -33.8 89.6
C3 0.035 -0.512 0.550 -260.4 -133.3 -168.8
O4 -1.061 -1.163 -0.128 121.6 80.9 71.9
C5 0.185 0.864 0.306 36.6 66.0 12.1
C6 -0.178 1.534 1.558 2.0 12.2 3.5
N7 -0.492 2.076 2.529 -0.3 -1.2 0.1
C8 -0.530 1.506 -0.882 -4.1 -9.8 -3.6
C9 -0.008 0.985 -2.199 -1.9 -2.2 -0.6
F10 1.354 1.257 -2.291 1.9 0.6 0.3
H11 1.212 -2.953 2.162 1.1 3.6 -0.1
H12 -0.547 -2.718 1.968 -0.3 3.5 -2.3
H13 0.440 -3.162 0.564 -1.0 4.0 -0.8
H14 1.266 0.953 0.188 6.1 16.2 -1.6
H15 -0.387 2.585 -0.836 2.3 -0.8 2.5
H16 -1.598 1.300 -0.818 0.8 -1.2 0.5
H17 -0.500 1.481 -3.033 -0.2 1.0 0.2
H18 -0.138 -0.091 -2.288 -0.5 0.6 1.6

Bond to hydrogen, length, relaxed length, force on H away from its neighbour:
C1–H11 1.082 1.082 -0.4
C1–H12 1.086 1.086 -1.1
C1–H13 1.086 1.086 -1.4
C5–H14 1.091 1.091 7.5
C8–H15 1.089 1.089 -0.4
C8–H16 1.090 1.090 -0.5
C9–H17 1.088 1.088 0.4
C9–H18 1.087 1.087 -0.7